Bonds broken and formed, computed (gas phase, 298.15 K, bond dissociation enthalpies in kJ/mol, machine-learned potential, ±2 kJ/mol)

O=[N+]([O-])N1CCC(C(F)(F)F)CC1 + hydrogen chloride, Cl → FC(F)(F)C1CCN(Cl)CC1 + O=[NH+][O-]: ΔH 88.4 kJ/mol
  broken: N-N in O=[N+]([O-])N1CCC(C(F)(F)F)CC1 200.5, Cl-H in hydrogen chloride, Cl 431.1
  formed: N-Cl in FC(F)(F)C1CCN(Cl)CC1 248.7, N-H in O=[NH+][O-] 294.5

CCC(N)C(=O)OCOC + hydrogen chloride, Cl → CCC(N)Cl + COCOC=O: ΔH 32.6 kJ/mol
  broken: C-C in CCC(N)C(=O)OCOC 360.0, Cl-H in hydrogen chloride, Cl 431.1
  formed: C-Cl in CCC(N)Cl 351.1, C-H in COCOC=O 407.4

Clc1csc(Cl)n1 + methane, C → chloromethane, CCl + Clc1nccs1: ΔH 11.8 kJ/mol
  broken: Cl-C in Clc1csc(Cl)n1 404.1, C-H in methane, C 438.0
  formed: Cl-C in chloromethane, CCl 349.7, C-H in Clc1nccs1 480.6